# Enthalpies of isomers (computed, gas phase, 298.15 K, machine-learned potential, ±0.3 kcal/mol)

## C17H18FN3O

isomer,relative enthalpy (kcal/mol)
OCC[C@H]1C[C@H](F)[C@@H](/N=C\c2ccccc2)c2nccnc21,3.4
OCC[C@H]1C[C@H](F)[C@@H](/N=C/c2ccccc2)c2nccnc21,0.0
OCC[C@H]1C[C@H](F)[C@H](/N=C/c2ccccc2)c2nccnc21,2.6
OCC[C@H]1C[C@H](F)[C@H](/N=C\c2ccccc2)c2nccnc21,7.8

## C10H12N2O2

isomer,relative enthalpy (kcal/mol)
COCC(=O)/N=C/c1ccc(N)cc1,0.0
COCC(=O)/N=C\c1ccc(N)cc1,3.3